**Bond strengths of O=CCC=CC1CC1 (computed, isolated molecules, 298.15 K, ±0.5 kcal/mol)**

bond	radicals formed	bond dissociation enthalpy (kcal/mol)
C-C	formyl radical, [CH]=O + [CH2]C=CC1CC1	66.6
C-C	[CH2]C=O + [CH]=CC1CC1	93.0
C-C	[CH]=CCC=O + [CH]1CC1	110.3
C-H	O=[C]CC=CC1CC1 + hydrogen atom, [H]	89.0
C-H	O=C[CH]C=CC1CC1 + hydrogen atom, [H]	77.8
C-H	O=CC[C]=CC1CC1 + hydrogen atom, [H]	109.3
C-H	O=CCC=[C]C1CC1 + hydrogen atom, [H]	106.7
C-H	O=CCC=C[C]1CC1 + hydrogen atom, [H]	94.5
C-H	O=CCC=CC1[CH]C1 + hydrogen atom, [H]	108.8